# Electron affinities of radicals (computed, gas phase, 298.15 K, from a machine-learned potential, ±0.5 kcal/mol)

radical	anion	electron affinity (kcal/mol)
[NH]C1CCC(O)CC1	[NH-]C1CCC(O)CC1	23.7
C=CN1CC[C](C(=O)O)C1	C=CN1CC[C-](C(=O)O)C1	41.9
CSC1C=CCC[C]1C(C)=O	CSC1C=CCC[C-]1C(C)=O	44.3
NC1CCC([O])CC1	NC1CCC([O-])CC1	47.0
[CH2]C(=O)C1CCC=CC1SC	[CH2-]C(=O)C1CCC=CC1SC	50.1
[CH2]C(=O)CC(=O)C(=CC=C)c1ccccc1	C=CC=C(C(=O)CC([CH2-])=O)c1ccccc1	54.4
O=C[C]1CCN(C(=O)O)C(=O)C1	O=C[C-]1CCN(C(=O)O)C(=O)C1	56.0
[O]c1cccc(OCBr)c1	[O-]c1cccc(OCBr)c1	58.3
C=C[N]C(=O)NC#CC	C=C[N-]C(=O)NC#CC	59.0
C=CNC(=O)[N]C#CC	C=CNC(=O)[N-]C#CC	62.3
O=CC1[CH]C(=O)N(C(=O)O)CC1	O=CC1[CH-]C(=O)N(C(=O)O)CC1	69.3
C=CC=C(C(=O)[CH]C(C)=O)c1ccccc1	C=CC=C(C(=O)[CH-]C(C)=O)c1ccccc1	69.4
NC(=O)c1cccc2c1[N]C(c1ccccc1)=C2	NC(=O)c1cccc2cc(-c3ccccc3)[n-]c12	71.3
[NH]C(=O)c1cccc2cc(-c3ccccc3)[nH]c12	[NH-]C(=O)c1cccc2cc(-c3ccccc3)[nH]c12	78.9
[C]#CC(C)(C)C[N+](=O)[O-]	[C-]#CC(C)(C)C[N+](=O)[O-]	79.9
C=CN1CCC(C([O])=O)C1	C=CN1CCC(C(=O)[O-])C1	83.9
[O]C(=O)N1CCC(C=O)CC1=O	O=CC1CCN(C(=O)[O-])C(=O)C1	86.5